Computed bonds broken and formed (gas phase, 298.15 K, bond dissociation enthalpies in kcal/mol, from a machine-learned potential, ±0.5 kcal/mol)

CC(=O)OCCO + chlorine, ClCl -> hydrogen chloride, Cl + O=C(CCl)OCCO
Broken: H-C in CC(=O)OCCO 98.6, Cl-Cl in chlorine, ClCl 57.8
Formed: H-Cl in hydrogen chloride, Cl 103.0, C-Cl in O=C(CCl)OCCO 76.1
ΔH = 156.4 - 179.1 = -22.7 kcal/mol

O=C1OCCC1CCO + bromine, BrBr -> OCCBr + O=C1OCCC1Br
Broken: C-C in O=C1OCCC1CCO 86.8, Br-Br in bromine, BrBr 46.0
Formed: C-Br in OCCBr 72.4, C-Br in O=C1OCCC1Br 62.7
ΔH = 132.8 - 135.1 = -2.3 kcal/mol

CCCSCOC(C)=O + methane, C -> CC(=O)OCSCC(C)C + hydrogen, [H][H]
Broken: C-H in CCCSCOC(C)=O 98.4, C-H in methane, C 104.7
Formed: C-C in CC(=O)OCSCC(C)C 87.1, H-H in hydrogen, [H][H] 104.1
ΔH = 203.1 - 191.2 = 11.9 kcal/mol

C=C(C)C(=O)O + methane, C -> methanol, CO + C=C(C)C=O
Broken: O-C in C=C(C)C(=O)O 108.4, C-H in methane, C 104.7
Formed: O-C in methanol, CO 91.8, C-H in C=C(C)C=O 91.1
ΔH = 213.1 - 182.9 = 30.2 kcal/mol